# Reaction energies, calculated (isolated molecules, 298.15 K, ±3 kJ/mol)

reaction: type | reaction enthalpy (kJ/mol) | Gibbs energy of reaction (kJ/mol)
- CSCC(O)=CC(F)F + water, O = CSCC(O)(O)CC(F)F: addition of water to the C=C bond | -66 | -16
- CSCC(O)=CC(F)F + hydrogen bromide, Br = CSCC(O)C(Br)C(F)F: addition of hydrogen bromide to the C=C bond | -40 | 7
- CSCC(O)=CC(F)F + chlorine, ClCl = CSCC(O)=CC(F)(F)Cl + hydrogen chloride, Cl: chlorination of a saturated carbon | -118 | -112
- CSCC(O)=CC(F)F + hydrogen chloride, Cl = CSCC(O)(Cl)CC(F)F: addition of hydrogen chloride to the C=C bond | -59 | -11
- CSCC(O)=CC(F)F + chlorine, ClCl = OC(=CC(F)F)CSCCl + hydrogen chloride, Cl: chlorination of a saturated carbon | -111 | -107
- CSCC(O)=CC(F)F + bromine, BrBr = CSCC(O)(Br)C(Br)C(F)F: addition of bromine to the C=C bond | -87 | -35
- CSCC(O)=CC(F)F + hydrogen peroxide, OO = CS(=O)CC(O)=CC(F)F + water, O: oxidation of the sulfur atom with hydrogen peroxide | -227 | -219
- CSCC(O)=CC(F)F + hydrogen bromide, Br = CSCC(O)(Br)CC(F)F: addition of hydrogen bromide to the C=C bond | -57 | -10